## Geometry, calculated (gas phase, Å, at the energy minimum)

### O[C@@H](c1cncnn1)[C@@H]1CCSc2nccnc21, C11H11N5OS

29
C11H11N5OS
H 1.187 3.405 3.005
C -1.006 0.324 -0.127
C 1.153 -1.030 -0.622
C -1.858 0.634 -2.503
N -1.857 -1.498 -1.458
C -2.574 -1.183 -3.598
H -0.816 2.118 0.585
C 1.969 1.484 3.610
H -1.671 1.697 -2.446
H 2.228 -0.890 -0.749
C 1.624 -0.223 2.145
N 0.887 1.958 1.560
C 1.045 0.675 1.226
H 0.850 1.079 -0.828
C -1.598 -0.197 -1.407
H -1.373 -0.315 0.684
O -1.461 1.651 0.033
H -0.151 -2.317 0.531
C 0.545 0.284 -0.142
C 1.333 2.365 2.749
H 1.302 -3.110 -0.064
C 0.910 -2.178 0.340
H 2.369 1.817 4.558
S 1.800 -1.946 1.898
H -2.977 -1.636 -4.492
H 0.743 -1.290 -1.598
N 2.105 0.194 3.318
N -2.352 0.138 -3.624
N -2.356 -2.010 -2.585

Rotational constants (GHz): 0.848, 0.252, 0.205

### O[C@@H](c1cncnn1)[C@H]1CCSc2nccnc21, C11H11N5OS

29
C11H11N5OS
N -0.403 1.950 -1.512
C 0.818 -2.223 -1.309
C 0.359 -0.003 -0.258
H 0.193 1.742 0.960
O -1.666 0.865 0.809
C 0.674 -1.106 4.454
H 0.983 -1.588 5.370
N 0.166 0.743 -3.950
C 0.344 0.099 -2.798
N 1.652 -0.792 3.613
S 0.876 -1.555 -3.000
C -0.100 -1.457 -0.377
H 1.440 -0.007 -0.081
H 0.484 -3.252 -1.429
H -0.986 3.598 -2.619
N -0.636 -0.892 4.282
N 1.320 -0.194 2.469
H -0.409 2.524 -4.814
C 0.040 0.060 2.226
C -0.279 1.998 -3.879
H -0.061 -1.939 0.601
H -1.807 1.490 0.089
H 1.830 -2.235 -0.908
H -1.995 -0.093 2.941
C 0.096 0.718 -1.554
C -0.262 0.749 0.922
C -0.954 -0.296 3.144
C -0.586 2.595 -2.670
H -1.133 -1.497 -0.725

Rotational constants (GHz): 0.836, 0.237, 0.201